# Bond strengths of O=C(C=CCO)CC(F)(F)F, calculated (gas phase, 298.15 K, machine-learned potential, ±2 kJ/mol)

bond: radicals formed | bond dissociation enthalpy (kJ/mol)
C-F: O=C(C=CCO)C[C](F)F + [F] (fluorine atom) | 529.4
C-H: O=C([C]=CCO)CC(F)(F)F + [H] (hydrogen atom) | 455.7
C-H: O=C(C=[C]CO)CC(F)(F)F + [H] (hydrogen atom) | 449.6
O-H: [O]CC=CC(=O)CC(F)(F)F + [H] (hydrogen atom) | 443.0
C-H: O=C([CH]C(F)(F)F)C=CCO + [H] (hydrogen atom) | 416.4
C-C: [CH]=CC(=O)CC(F)(F)F + [CH2]O | 411.6
C-C: O=[C]CC(F)(F)F + [CH]=CCO | 407.1
C-C: [CH2]C(=O)C=CCO + F[C](F)F | 384.8
C-C: O=[C]C=CCO + [CH2]C(F)(F)F | 347.9
C-O: [CH2]C=CC(=O)CC(F)(F)F + [OH] (hydroxyl radical) | 317.7
C-H: O=C(C=C[CH]O)CC(F)(F)F + [H] (hydrogen atom) | 281.0